**Bond dissociation enthalpies (computed, gas phase, 298.15 K, ±0.03 eV)**

CC(=O)c1cccc(C=CCCN)c1:

bond: radicals formed | bond dissociation enthalpy (eV)
- C-C: CC(=O)c1c[c]ccc1 + [CH]=CCCN | 5.075
- C-H: CC(=O)c1c[c]cc(C=CCCN)c1 + hydrogen atom ([H]) | 4.888
- C-H: CC(=O)c1cc[c]c(C=CCCN)c1 + hydrogen atom ([H]) | 4.867
- C-H: CC(=O)c1[c]c(C=CCCN)ccc1 + hydrogen atom ([H]) | 4.867
- C-H: CC(=O)c1[c]ccc(C=CCCN)c1 + hydrogen atom ([H]) | 4.865
- C-H: CC(=O)c1cccc(C=[C]CCN)c1 + hydrogen atom ([H]) | 4.681
- C-H: CC(=O)c1cccc([C]=CCCN)c1 + hydrogen atom ([H]) | 4.560
- C-C: [CH]=Cc1cccc(C(C)=O)c1 + [CH2]CN | 4.472
- N-H: CC(=O)c1cccc(C=CCC[NH])c1 + hydrogen atom ([H]) | 4.361
- C-C: acetyl radical (C[C]=O) + NCCC=Cc1c[c]ccc1 | 4.244
- C-H: [CH2]C(=O)c1cccc(C=CCCN)c1 + hydrogen atom ([H]) | 4.190
- C-H: CC(=O)c1cccc(C=CC[CH]N)c1 + hydrogen atom ([H]) | 3.983
- C-N: [CH2]CC=Cc1cccc(C(C)=O)c1 + amino radical ([NH2]) | 3.755
- C-C: methyl radical ([CH3]) + NCCC=Cc1cccc([C]=O)c1 | 3.682
- C-H: CC(=O)c1cccc(C=C[CH]CN)c1 + hydrogen atom ([H]) | 3.588
- C-C: [CH2]C=Cc1cccc(C(C)=O)c1 + [CH2]N | 2.784

CC(=O)c1cccc(C=CCF)c1:

- C-C: CC(=O)c1c[c]ccc1 + [CH]=CCF | 5.082
- C-H: CC(=O)c1c[c]cc(C=CCF)c1 + hydrogen atom ([H]) | 4.896
- C-H: CC(=O)c1cc[c]c(C=CCF)c1 + hydrogen atom ([H]) | 4.878
- C-H: CC(=O)c1[c]ccc(C=CCF)c1 + hydrogen atom ([H]) | 4.867
- C-H: CC(=O)c1[c]c(C=CCF)ccc1 + hydrogen atom ([H]) | 4.837
- C-H: CC(=O)c1cccc(C=[C]CF)c1 + hydrogen atom ([H]) | 4.774
- C-H: CC(=O)c1cccc([C]=CCF)c1 + hydrogen atom ([H]) | 4.542
- C-C: [CH]=Cc1cccc(C(C)=O)c1 + [CH2]F | 4.482
- C-C: acetyl radical (C[C]=O) + FCC=Cc1c[c]ccc1 | 4.247
- C-H: [CH2]C(=O)c1cccc(C=CCF)c1 + hydrogen atom ([H]) | 4.190
- C-F: [CH2]C=Cc1cccc(C(C)=O)c1 + fluorine atom ([F]) | 4.031
- C-C: methyl radical ([CH3]) + O=[C]c1cccc(C=CCF)c1 | 3.690
- C-H: CC(=O)c1cccc(C=C[CH]F)c1 + hydrogen atom ([H]) | 3.463

CC(=O)c1cccc(C=CC[N+](=O)[O-])c1:

- C-C: CC(=O)c1c[c]ccc1 + [CH]=CC[N+](=O)[O-] | 5.092
- C-H: CC(=O)c1c[c]cc(C=CC[N+](=O)[O-])c1 + hydrogen atom ([H]) | 4.903
- C-H: CC(=O)c1cc[c]c(C=CC[N+](=O)[O-])c1 + hydrogen atom ([H]) | 4.878
- C-H: CC(=O)c1[c]ccc(C=CC[N+](=O)[O-])c1 + hydrogen atom ([H]) | 4.871
- C-H: CC(=O)c1[c]c(C=CC[N+](=O)[O-])ccc1 + hydrogen atom ([H]) | 4.852
- C-H: CC(=O)c1cccc(C=[C]C[N+](=O)[O-])c1 + hydrogen atom ([H]) | 4.814
- C-H: CC(=O)c1cccc([C]=CC[N+](=O)[O-])c1 + hydrogen atom ([H]) | 4.537
- C-C: [CH]=Cc1cccc(C(C)=O)c1 + [CH2][N+](=O)[O-] | 4.417
- C-C: acetyl radical (C[C]=O) + O=[N+]([O-])CC=Cc1c[c]ccc1 | 4.243
- C-H: [CH2]C(=O)c1cccc(C=CC[N+](=O)[O-])c1 + hydrogen atom ([H]) | 4.192
- C-C: methyl radical ([CH3]) + O=[C]c1cccc(C=CC[N+](=O)[O-])c1 | 3.703
- C-H: CC(=O)c1cccc(C=C[CH][N+](=O)[O-])c1 + hydrogen atom ([H]) | 3.444
- C-N: [CH2]C=Cc1cccc(C(C)=O)c1 + O=[N+][O-] | 1.808

CC(=O)c1cccc(C=CCc2ccccc2)c1:

- C-C: CC(=O)c1c[c]ccc1 + [CH]=CCc1ccccc1 | 5.088
- C-H: CC(=O)c1cccc(C=CCc2cc[c]cc2)c1 + hydrogen atom ([H]) | 4.889
- C-H: CC(=O)c1cccc(C=CCc2[c]cccc2)c1 + hydrogen atom ([H]) | 4.882
- C-H: CC(=O)c1c[c]cc(C=CCc2ccccc2)c1 + hydrogen atom ([H]) | 4.880
- C-H: CC(=O)c1cccc(C=CCc2c[c]ccc2)c1 + hydrogen atom ([H]) | 4.874
- C-H: CC(=O)c1[c]ccc(C=CCc2ccccc2)c1 + hydrogen atom ([H]) | 4.859
- C-H: CC(=O)c1cc[c]c(C=CCc2ccccc2)c1 + hydrogen atom ([H]) | 4.855
- C-H: CC(=O)c1[c]c(C=CCc2ccccc2)ccc1 + hydrogen atom ([H]) | 4.796
- C-H: CC(=O)c1cccc(C=[C]Cc2ccccc2)c1 + hydrogen atom ([H]) | 4.668
- C-H: CC(=O)c1cccc([C]=CCc2ccccc2)c1 + hydrogen atom ([H]) | 4.525
- C-C: acetyl radical (C[C]=O) + [c]1cccc(C=CCc2ccccc2)c1 | 4.239
- C-H: [CH2]C(=O)c1cccc(C=CCc2ccccc2)c1 + hydrogen atom ([H]) | 4.184
- C-C: [CH]=Cc1cccc(C(C)=O)c1 + benzyl radical ([CH2]c1ccccc1) | 3.915
- C-C: methyl radical ([CH3]) + O=[C]c1cccc(C=CCc2ccccc2)c1 | 3.676
- C-C: [CH2]C=Cc1cccc(C(C)=O)c1 + phenyl radical ([c]1ccccc1) | 3.647
- C-H: CC(=O)c1cccc(C=C[CH]c2ccccc2)c1 + hydrogen atom ([H]) | 3.392

CC(C)(C)CC=Cc1cccc(C(C)(C)C)c1:

- C-C: [CH]=CCC(C)(C)C + CC(C)(C)c1c[c]ccc1 | 5.058
- C-H: CC(C)(C)CC=Cc1[c]ccc(C(C)(C)C)c1 + hydrogen atom ([H]) | 4.869
- C-H: CC(C)(C)CC=Cc1c[c]cc(C(C)(C)C)c1 + hydrogen atom ([H]) | 4.861
- C-H: CC(C)(C)CC=Cc1cc[c]c(C(C)(C)C)c1 + hydrogen atom ([H]) | 4.840
- C-H: CC(C)(C)CC=Cc1[c]c(C(C)(C)C)ccc1 + hydrogen atom ([H]) | 4.787
- C-H: CC(C)(C)C[C]=Cc1cccc(C(C)(C)C)c1 + hydrogen atom ([H]) | 4.639
- C-H: CC(C)(C)CC=[C]c1cccc(C(C)(C)C)c1 + hydrogen atom ([H]) | 4.489
- C-C: [CH2]C(C)(C)C + [CH]=Cc1cccc(C(C)(C)C)c1 | 4.447
- C-H: [CH2]C(C)(C)CC=Cc1cccc(C(C)(C)C)c1 + hydrogen atom ([H]) | 4.428
- C-H: [CH2]C(C)(C)c1cccc(C=CCC(C)(C)C)c1 + hydrogen atom ([H]) | 4.421
- C-C: CC(C)(C)CC=Cc1c[c]ccc1 + tert-butyl radical (C[C](C)C) | 4.255
- C-C: methyl radical ([CH3]) + C[C](C)CC=Cc1cccc(C(C)(C)C)c1 | 3.800
- C-H: CC(C)(C)[CH]C=Cc1cccc(C(C)(C)C)c1 + hydrogen atom ([H]) | 3.648
- C-C: C[C](C)c1cccc(C=CCC(C)(C)C)c1 + methyl radical ([CH3]) | 3.302
- C-C: tert-butyl radical (C[C](C)C) + [CH2]C=Cc1cccc(C(C)(C)C)c1 | 2.944

CC(C)(C)CC=Cc1cccc(C2CC2)c1:

- C-C: [CH]=CCC(C)(C)C + [c]1cccc(C2CC2)c1 | 5.063
- C-H: CC(C)(C)CC=Cc1cc[c]c(C2CC2)c1 + hydrogen atom ([H]) | 4.876
- C-H: CC(C)(C)CC=Cc1[c]ccc(C2CC2)c1 + hydrogen atom ([H]) | 4.875
- C-C: CC(C)(C)CC=Cc1c[c]ccc1 + [CH]1CC1 | 4.874
- C-H: CC(C)(C)CC=Cc1c[c]cc(C2CC2)c1 + hydrogen atom ([H]) | 4.872
- C-H: CC(C)(C)CC=Cc1[c]c(C2CC2)ccc1 + hydrogen atom ([H]) | 4.828
- C-H: CC(C)(C)CC=Cc1cccc(C2[CH]C2)c1 + hydrogen atom ([H]) | 4.688
- C-H: CC(C)(C)C[C]=Cc1cccc(C2CC2)c1 + hydrogen atom ([H]) | 4.641
- C-H: CC(C)(C)CC=[C]c1cccc(C2CC2)c1 + hydrogen atom ([H]) | 4.506
- C-H: [CH2]C(C)(C)CC=Cc1cccc(C2CC2)c1 + hydrogen atom ([H]) | 4.424
- C-C: [CH2]C(C)(C)C + [CH]=Cc1cccc(C2CC2)c1 | 4.407
- C-H: CC(C)(C)CC=Cc1cccc([C]2CC2)c1 + hydrogen atom ([H]) | 4.230
- C-C: methyl radical ([CH3]) + C[C](C)CC=Cc1cccc(C2CC2)c1 | 3.839
- C-H: CC(C)(C)[CH]C=Cc1cccc(C2CC2)c1 + hydrogen atom ([H]) | 3.509
- C-C: tert-butyl radical (C[C](C)C) + [CH2]C=Cc1cccc(C2CC2)c1 | 2.985